**Calculated conformers (gas phase, atoms numbered as in the SMILES, hydrogens last, from a machine-learned potential, ±0.004 eV)**

OB(O)ONc1ccc(NCCc2onc3c2OCN3)nc1

conformer	shape	relative energy (eV)
1	H23-O1-B2-O3 180°; O1-B2-O3-H24 180°; O1-B2-O4-N5 180°; B2-O4-N5-C6 -121°; O4-N5-C6-C7 -153°	0.000
2	H23-O1-B2-O3 -1°; O1-B2-O3-H24 179°; O1-B2-O4-N5 -8°; B2-O4-N5-C6 -151°; O4-N5-C6-C7 -158°	0.081
3	H23-O1-B2-O3 -3°; O1-B2-O3-H24 -3°; O1-B2-O4-N5 -10°; B2-O4-N5-C6 -152°; O4-N5-C6-C7 -166°	0.233
4	H23-O1-B2-O3 1°; O1-B2-O3-H24 3°; O1-B2-O4-N5 -174°; B2-O4-N5-C6 -109°; O4-N5-C6-C7 73°	0.256
5	H23-O1-B2-O3 -2°; O1-B2-O3-H24 -2°; O1-B2-O4-N5 -7°; B2-O4-N5-C6 -137°; O4-N5-C6-C7 36°	0.304

OB(O)Oc1nccnn1

conformer	shape	relative energy (eV)
1	H11-O1-B2-O3 0°; O1-B2-O3-H12 180°; O1-B2-O4-C5 179°; B2-O4-C5-N6 -179°; hydrogen bond O3-H···N10 1.88 Å	0.000
2	H11-O1-B2-O3 0°; O1-B2-O3-H12 180°; O1-B2-O4-C5 180°; B2-O4-C5-N6 1°; hydrogen bond O3-H···N6 1.91 Å	0.087

OB(O)Sc1cc2c(S)[nH]c(Br)c2nc1Cl

conformer	shape	relative energy (eV)
1	H17-O1-B2-O3 -179°; O1-B2-O3-H18 0°; O1-B2-S4-C5 6°; B2-S4-C5-C6 -108°; C7-C8-S9-H20 93°	0.000
2	H17-O1-B2-O3 178°; O1-B2-O3-H18 177°; O1-B2-S4-C5 -7°; B2-S4-C5-C6 105°; C7-C8-S9-H20 92°	0.047
3	H17-O1-B2-O3 -178°; O1-B2-O3-H18 -177°; O1-B2-S4-C5 7°; B2-S4-C5-C6 -105°; C7-C8-S9-H20 92°	0.048

OB(O)Sc1ccc(B(O)O)o1

conformer	shape	relative energy (eV)
1	H13-O1-B2-O3 0°; O1-B2-O3-H14 -179°; O1-B2-S4-C5 2°; B2-S4-C5-C6 -104°; C7-C8-B9-O10 -179°	0.000
2	H13-O1-B2-O3 173°; O1-B2-O3-H14 175°; O1-B2-S4-C5 -12°; B2-S4-C5-C6 -148°; C7-C8-B9-O10 -5°	0.024
3	H13-O1-B2-O3 -177°; O1-B2-O3-H14 -177°; O1-B2-S4-C5 -174°; B2-S4-C5-C6 -80°; C7-C8-B9-O10 -180°	0.079

OB(O)Sc1ccc[nH]1

conformer	shape	relative energy (eV)
1	H10-O1-B2-O3 176°; O1-B2-O3-H11 -2°; O1-B2-S4-C5 -5°; B2-S4-C5-C6 77°	0.000
2	H10-O1-B2-O3 -177°; O1-B2-O3-H11 -178°; O1-B2-S4-C5 6°; B2-S4-C5-C6 -80°	0.055
3	H10-O1-B2-O3 3°; O1-B2-O3-H11 2°; O1-B2-S4-C5 6°; B2-S4-C5-C6 104°	0.290